Heart of single atoms of Be and O, Be13O7, calculated

Start (Å):
Be (-0.00, 1.78, -0.03); O (0.80, 3.32, -0.08); Be (2.19, 4.20, -0.01); O (4.03, 4.02, 0.02); O (5.22, 2.90, 0.03); O (5.74, 1.33, 0.01); Be (5.23, -0.24, -0.06); Be (4.11, -1.63, -0.15); O (2.82, -2.74, 0.02); O (1.46, -3.96, -0.09); Be (0.44, -5.39, -0.00); Be (-1.47, -3.98, 0.05); O (-2.85, -2.84, -0.08); Be (-4.00, -1.71, 0.06); Be (-5.23, -0.32, 0.07); Be (-5.63, 1.31, -0.02); Be (-5.24, 2.95, 0.02); Be (-3.95, 4.07, 0.00); Be (-2.24, 4.18, -0.02); Be (-0.77, 3.27, 0.01)

Relaxed: Be11O5 and Be2O2
Energy released: 28.2 eV, ±2%

Relaxed positions (Å):
Be (3.53, 2.44, 0.20); O (2.88, 3.98, 0.35); Be (4.36, 4.27, 0.40); O (5.52, 4.01, -0.46); O (5.05, 2.87, 0.53); O (2.78, 1.22, 0.07); Be (2.30, -0.09, -0.08); Be (1.51, -1.97, -0.28); O (0.96, -3.30, 0.38); O (0.86, -3.09, -1.18); Be (-0.38, -3.63, -0.37); Be (-2.40, -4.02, -0.29); O (-3.81, -4.02, -0.23); Be (-4.81, -3.02, -0.15); Be (-5.71, -1.15, -0.03); Be (-5.63, 0.96, 0.07); Be (-4.50, 2.75, 0.14); Be (-2.70, 3.86, 0.17); Be (-0.62, 4.27, 0.22); Be (1.46, 4.19, 0.28)

Heated to 2200 K, 1.5 ps at each temperature: Be13O7

---

Snake of single atoms of Be and O, Be6O6

Start (Å):
O 0.03 -0.04 0.00
Be 0.74 1.19 0.01
O 1.89 1.83 0.01
Be 2.96 0.98 -0.03
O 3.74 -0.19 0.04
Be 4.51 -1.42 0.06
O 5.71 -1.78 -0.01
Be 6.72 -0.84 0.02
O 7.40 0.40 0.10
Be 8.30 1.51 0.10
O 9.51 1.66 -0.00
Be 10.37 0.66 0.03

Relaxed: Be6O6
Energy released: 102 kcal/mol, ±2%

Relaxed positions (Å):
O (-2.67, 0.38, 0.09); Be (-1.19, 0.31, 0.08); O (0.21, 0.25, 0.08); Be (1.63, 0.21, 0.07); O (3.04, 0.19, 0.07); Be (4.46, 0.20, 0.06); O (5.87, 0.22, 0.05); Be (7.29, 0.28, 0.03); O (8.70, 0.35, 0.01); Be (10.11, 0.44, -0.03); O (11.53, 0.53, -0.06); Be (12.92, 0.59, -0.10)

---

Tree of single atoms of C and O, C6O6

Start (Å):
C -0.00 0.01 0.04
O -0.05 1.17 0.01
O -0.03 2.35 -0.01
C 0.05 3.62 -0.06
C 0.07 4.88 -0.01
C -0.05 6.02 0.04
O -2.64 2.63 0.03
O -1.29 2.05 0.06
O 1.27 2.06 0.02
C 2.66 2.46 0.01
O -1.79 4.75 0.04
C 1.70 4.59 0.05

Relaxed: C4O2, 2 CO and O2
Energy released: 48.0 eV, ±2%

Relaxed positions (Å):
C 0.97 -1.61 0.04
O 0.43 -0.62 0.02
O 0.68 2.67 -0.12
C 0.18 3.73 -0.09
C -0.92 6.04 -0.00
C -1.47 7.20 0.05
O -2.63 2.29 0.16
O -2.24 1.14 0.13
O 3.52 0.75 0.02
C 3.74 1.85 -0.04
O -1.98 8.26 0.10
C -0.37 4.89 -0.05

---

Tree of single atoms of C and O, C8O4

Start (Å):
C (-0.01, -0.00, 0.03); C (-0.12, 1.50, -0.11); C (0.06, 3.02, -0.03); C (-0.06, 4.35, -0.03); C (-0.07, 6.13, -0.04); C (-0.04, 7.54, 0.13); O (-3.20, 3.32, 0.01); O (-1.73, 2.65, -0.00); O (1.71, 2.74, -0.02); O (3.25, 3.23, 0.06); C (-2.24, 5.92, 0.09); C (2.17, 5.91, 0.07)

Relaxed: C8 and 2 O2
Energy released: 2069 kJ/mol, ±2%

---

Tree of single atoms of S, S12

Start (Å):
S (0.06, 0.03, -0.05); S (-0.09, 1.92, -0.01); S (0.06, 3.90, -0.01); S (-0.02, 5.70, -0.02); S (-0.09, 7.79, 0.06); S (-0.05, 9.54, 0.00); S (-4.04, 4.09, -0.01); S (-2.15, 3.46, -0.04); S (2.07, 3.48, 0.07); S (4.05, 4.12, 0.01); S (-2.74, 7.61, 0.00); S (2.74, 7.62, -0.01)

Relaxed: S5, S4 and S3
Energy released: 1388 kJ/mol, ±2%

Relaxed positions (Å):
S (-0.17, 1.17, -0.83); S (-1.80, 1.40, 0.12); S (0.63, 4.14, 0.83); S (1.54, 5.62, 1.89); S (-1.33, 7.84, 1.29); S (-0.26, 9.37, 0.82); S (-1.56, 3.61, -2.17); S (-2.75, 3.07, -0.80); S (1.80, 4.14, -0.98); S (3.27, 5.44, -0.49); S (-1.66, 6.55, -0.08); S (2.09, 6.90, 0.38)

Heated to 2200 K, 1.5 ps at each temperature: S5, S3 and 2 S2

---

Wheel of single atoms of H and Li, H5Li21

Start (Å):
Li (4.46, 1.59, 0.03); Li (3.63, 3.02, -0.08); Li (2.45, 4.20, -0.02); Li (0.74, 4.67, 0.04); Li (-0.74, 4.70, -0.07); Li (-2.38, 4.21, -0.05); Li (-3.63, 3.00, -0.01); Li (-4.39, 1.62, 0.10); Li (-4.71, 0.06, 0.00); Li (-4.48, -1.62, 0.07); Li (-3.58, -3.01, 0.04); Li (-2.53, -4.22, -0.01); Li (-0.88, -4.66, 0.08); Li (0.82, -4.69, 0.15); Li (2.50, -4.19, -0.03); Li (3.67, -2.99, 0.00); Li (4.54, -1.64, -0.02); H (-3.24, -0.06, 0.05); H (-1.65, -0.13, -0.04); H (0.02, -0.06, 0.04); H (1.64, 0.01, 0.01); H (3.41, 0.10, -0.05); Li (-0.04, -3.33, 0.01); Li (-0.01, -1.57, 0.00); Li (-0.02, 1.63, -0.06); Li (0.05, 3.34, 0.02)

Relaxed: H3Li21 and H2 (hydrogen)
Energy released: 1099 kcal/mol, ±2%

Relaxed positions (Å):
Li 1.26 0.63 -2.80
Li 1.96 0.95 1.84
Li 2.88 1.56 -0.92
Li 0.54 3.31 0.38
Li -1.16 2.71 -2.32
Li -2.48 2.64 0.54
Li -4.25 4.20 -1.32
Li -3.65 1.20 -1.85
Li -5.32 1.79 0.06
Li -3.29 -0.57 0.01
Li -1.28 -0.82 -2.29
Li -2.21 -3.55 -1.62
Li 0.95 -2.79 -2.26
Li 1.84 -3.60 0.55
Li 1.64 -0.95 -0.28
Li 4.08 -1.30 0.76
Li 3.57 -0.74 -2.30
H -4.69 0.33 -0.65
H 0.89 0.24 3.10
H 1.00 -1.76 4.76
H 1.08 -2.47 4.57
H 3.01 0.95 -2.62
Li -0.76 -2.04 0.31
Li 1.19 -1.47 2.67
Li -0.68 0.66 2.28
Li -0.48 0.88 -0.40

Heated to 2200 K, 1.5 ps at each temperature: HLi17, HLi2, HLi, H2 and Li